Reaction enthalpies from bond strengths, computed (gas phase, 298.15 K, bond dissociation enthalpies in kJ/mol, ±2 kJ/mol):

C=C(C)c1ccno1 + O -> CO + C=Cc1ccno1
Broken: C-C in C=C(C)c1ccno1 407.0, O-H in O 496.4
Formed: C-O in CO 384.1, C-H in C=Cc1ccno1 442.8
ΔH = 903.4 - 826.9 = 76.5 kJ/mol

O=C(O)COC[N+](=O)[O-] + CCl -> C[N+](=O)[O-] + O=C(O)COCCl
Broken: N-C in O=C(O)COC[N+](=O)[O-] 250.0, C-Cl in CCl 349.7
Formed: N-C in C[N+](=O)[O-] 253.2, C-Cl in O=C(O)COCCl 353.4
ΔH = 599.7 - 606.6 = -6.9 kJ/mol

CC(=O)C1C=CC1 + F -> CF + O=CC1C=CC1
Broken: C-C in CC(=O)C1C=CC1 352.2, F-H in F 570.3
Formed: C-F in CF 461.5, C-H in O=CC1C=CC1 374.6
ΔH = 922.5 - 836.1 = 86.4 kJ/mol

CSCC=CN(C)C + O -> CN(C)C=CO + CSC
Broken: C-C in CSCC=CN(C)C 397.6, O-H in O 496.4
Formed: C-O in CN(C)C=CO 454.3, C-H in CSC 391.1
ΔH = 894.0 - 845.4 = 48.6 kJ/mol

C#CC(C)(C)CC(N)=O + ClCl -> NC(=O)CCl + C#CC(C)(C)Cl
Broken: C-C in C#CC(C)(C)CC(N)=O 307.3, Cl-Cl in ClCl 242.0
Formed: C-Cl in NC(=O)CCl 335.7, C-Cl in C#CC(C)(C)Cl 295.4
ΔH = 549.3 - 631.1 = -81.8 kJ/mol

O=C(O)CC=CB(O)O + N -> NC(=O)CC=CB(O)O + O
Broken: C-O in O=C(O)CC=CB(O)O 464.8, N-H in N 448.6
Formed: C-N in NC(=O)CC=CB(O)O 417.3, O-H in O 496.4
ΔH = 913.4 - 913.7 = -0.3 kJ/mol

CNC(=O)NCC(C)C + [H][H] -> CC(C)CN + CNC=O
Broken: N-C in CNC(=O)NCC(C)C 391.5, H-H in [H][H] 435.4
Formed: N-H in CC(C)CN 414.6, C-H in CNC=O 394.3
ΔH = 826.9 - 808.9 = 18.0 kJ/mol